Bonds broken and formed, computed (gas phase, 298.15 K, bond dissociation enthalpies in kcal/mol, ±0.6 kcal/mol)

OCCC(O)c1nc(Cl)co1 + CCl (chloromethane) → CC(O)CCO + Clc1coc(Cl)n1; broken C-C in OCCC(O)c1nc(Cl)co1 107.7, C-Cl in CCl (chloromethane) 83.6; formed C-C in CC(O)CCO 85.8, C-Cl in Clc1coc(Cl)n1 99.6; ΔH 191.3 - 185.4 = 5.9 kcal/mol

CC(=O)CSCCc1ccccc1 + Br (hydrogen bromide) → BrCc1ccccc1 + CSCC(C)=O; broken C-C in CC(=O)CSCCc1ccccc1 71.9, Br-H in Br (hydrogen bromide) 87.2; formed C-Br in BrCc1ccccc1 58.5, C-H in CSCC(C)=O 94.6; ΔH 159.1 - 153.1 = 6.0 kcal/mol